Isomers (computed, isolated molecules, 298.15 K)

C5H9NO3 (±0.4 kcal/mol):

isomer: relative enthalpy (kcal/mol)
N=C(CO)OC[C@H]1CO1: 53.1
COCOCOCC#N: 48.6
N=C(CCO)OCC=O: 31.4
C=CCOC(=O)OCN: 19.6
COC(=N)CC(=O)OC: 15.4
C=CCOC(=O)NCO: 14.9
C=CCNC(=O)OCO: 12.1
CCNC(=O)OCC=O: 7.4
CCOC(=O)NCC=O: 4.9
CNC(=O)OCC(C)=O: 1.7
CC(=N)OCCC(=O)O: 1.0
COC(=O)NCC(C)=O: 0.0

C15H23ClN4O2S (±0.3 kcal/mol):

Cn1cc(N(CN)/C(=C/[C@H]2C[C@@H]3CCO[C@H]3S2)CCO)nc1Cl: 11.1
Cn1cc(N(CN)/C(=C\[C@H]2C[C@H]3CCO[C@@H]3S2)CCO)nc1Cl: 8.8
Cn1cc(N(CN)/C(=C/[C@H]2C[C@@H]3CCO[C@@H]3S2)CCO)nc1Cl: 0.6
Cn1cc(N(CN)/C(=C\[C@H]2C[C@H]3CCO[C@H]3S2)CCO)nc1Cl: 0.0

C14H12N4OS2 (±0.3 kcal/mol):

O/N=C(/CNc1cccc2cccc(S)c12)c1nncs1: 1.3
O/N=C(\CNc1cccc2cccc(S)c12)c1nncs1: 0.0

C12H11F3O2 (±0.3 kcal/mol):

CC(=O)Cc1cccc(/C=C/OC(F)(F)F)c1: 0.3
CC(=O)Cc1cccc(/C=C\OC(F)(F)F)c1: 0.0

C10H18 (±0.2 kcal/mol):

C[C@H]1CC[C@@H]2CCCC[C@@H]21: 1.7
C[C@H]1CC[C@H]2CCCC[C@H]21: 1.5
C[C@H]1CC[C@@H]2CCCC[C@H]21: 1.5
C[C@H]1CC[C@H]2CCCC[C@@H]21: 0.0

C4H6BNO6 (±0.2 kcal/mol):

O=C(/C=C\[C@H](O)B(O)O)[N+](=O)[O-]: 2.6
O=C(/C=C/[C@H](O)B(O)O)[N+](=O)[O-]: 0.0

C4H12N2S (±0.3 kcal/mol):

CN(C)CNCS: 14.6
CSCNCCN: 8.0
NCCSCCN: 4.3
CSC[C@H](N)CN: 0.7
NCC[C@H](N)CS: 0.0

C15H22N2O3S2 (±0.3 kcal/mol):

O=C(O[C@H]1Cc2scnc2CCS1)[C@H]1CCC[C@H](CCO)N1: 6.2
O=C(O[C@H]1Cc2scnc2CCS1)[C@@H]1CCC[C@@H](CCO)N1: 2.6
O=C(O[C@H]1Cc2scnc2CCS1)[C@H]1CCC[C@@H](CCO)N1: 0.1
O=C(O[C@H]1Cc2scnc2CCS1)[C@@H]1CCC[C@H](CCO)N1: 0.0